Bonds broken and formed, computed (gas phase, 298.15 K, bond dissociation enthalpies in kJ/mol, machine-learned potential, ±3 kJ/mol)

C#CCNC(=O)c1cccc(C(N)=O)c1 + methane (C) → ethylacetylene (C#CCC) + NC(=O)c1cccc(C(N)=O)c1: ΔH -14.7 kJ/mol
  broken: C-N in C#CCNC(=O)c1cccc(C(N)=O)c1 341.6, C-H in methane (C) 438.0
  formed: C-C in ethylacetylene (C#CCC) 330.1, N-H in NC(=O)c1cccc(C(N)=O)c1 464.2